## Conformers, computed (isolated molecules, atoms numbered as in the SMILES, hydrogens last, ±0.1 kcal/mol)

### C[C@H]1CCCCS[C@@H]1OCCO

conformer	shape	relative energy (kcal/mol)
1	S7-C8-O9-C10 68°; C8-O9-C10-C11 172°; O9-C10-C11-O12 -60°; C10-C11-O12-H30 51°	0.00
2	S7-C8-O9-C10 92°; C8-O9-C10-C11 -65°; O9-C10-C11-O12 -57°; C10-C11-O12-H30 72°	1.19
3	S7-C8-O9-C10 69°; C8-O9-C10-C11 173°; O9-C10-C11-O12 -71°; C10-C11-O12-H30 169°	2.53
4	S7-C8-O9-C10 71°; C8-O9-C10-C11 179°; O9-C10-C11-O12 -60°; C10-C11-O12-H30 52°	2.99
5	S7-C8-O9-C10 155°; C8-O9-C10-C11 -158°; O9-C10-C11-O12 60°; C10-C11-O12-H30 -49°	3.13

### C[C@H]1CCCCc2cnc(C(C)(C)C)cc21

conformer	shape	relative energy (kcal/mol)
1	N9-C10-C11-C12 180°	0.00
2	N9-C10-C11-C12 -1°	0.75
3	N9-C10-C11-C12 -1°	1.52
4	N9-C10-C11-C12 -60°	2.27
5	N9-C10-C11-C12 -179°	4.32

### C[C@H]1CCCCc2nnn(/C=N/CC(C)(C)c3ccccc3)c2C1

conformer	shape	relative energy (kcal/mol)
1	N9-N10-C11-N12 178°; C11-N12-C13-C14 -115°; N12-C13-C14-C15 70°; C13-C14-C17-C18 -58°	0.00
2	N9-N10-C11-N12 -180°; C11-N12-C13-C14 -115°; N12-C13-C14-C15 179°; C13-C14-C17-C18 -117°	0.40
3	N9-N10-C11-N12 -178°; C11-N12-C13-C14 120°; N12-C13-C14-C15 -179°; C13-C14-C17-C18 7°	0.79
4	N9-N10-C11-N12 176°; C11-N12-C13-C14 -126°; N12-C13-C14-C15 -58°; C13-C14-C17-C18 -65°	1.12
5	N9-N10-C11-N12 -170°; C11-N12-C13-C14 -113°; N12-C13-C14-C15 178°; C13-C14-C17-C18 -10°	1.60

### C[C@H]1CCCN(C#C[C@H]2[C@@H](B(O)O)[C@@H](OC(N)=O)CC2(S)S)C1

conformer	shape	relative energy (kcal/mol)
1	C9-C10-B11-O12 -43°; C10-B11-O12-H36 11°; C10-B11-O13-H37 173°; C10-C14-O15-C16 -73°; C14-O15-C16-N17 178°	0.00
2	C9-C10-B11-O12 -174°; C10-B11-O12-H36 -8°; C10-B11-O13-H37 1°; C10-C14-O15-C16 -96°; C14-O15-C16-N17 -174°; hydrogen bond O12-H···O18 2.04 Å	5.51
3	C9-C10-B11-O12 -114°; C10-B11-O12-H36 0°; C10-B11-O13-H37 0°; C10-C14-O15-C16 -165°; C14-O15-C16-N17 -179°	9.96
4	C9-C10-B11-O12 -63°; C10-B11-O12-H36 -178°; C10-B11-O13-H37 7°; C10-C14-O15-C16 -167°; C14-O15-C16-N17 -179°	10.47
5	C9-C10-B11-O12 -72°; C10-B11-O12-H36 -179°; C10-B11-O13-H37 -179°; C10-C14-O15-C16 -76°; C14-O15-C16-N17 177°	14.41

### C[C@H]1CCCN(C#C[C@@H]2[C@H](B(O)O)[C@H](OC(N)=O)CC2(S)S)C1

conformer	shape	relative energy (kcal/mol)
1	C9-C10-B11-O12 157°; C10-B11-O12-H36 178°; C10-B11-O13-H37 -5°; C10-C14-O15-C16 170°; C14-O15-C16-N17 179°	0.00
2	C9-C10-B11-O12 164°; C10-B11-O12-H36 -2°; C10-B11-O13-H37 -5°; C10-C14-O15-C16 170°; C14-O15-C16-N17 180°	1.49
3	C9-C10-B11-O12 -53°; C10-B11-O12-H36 7°; C10-B11-O13-H37 10°; C10-C14-O15-C16 81°; C14-O15-C16-N17 176°	2.24
4	C9-C10-B11-O12 -28°; C10-B11-O12-H36 0°; C10-B11-O13-H37 179°; C10-C14-O15-C16 78°; C14-O15-C16-N17 -178°	3.18
5	C9-C10-B11-O12 -85°; C10-B11-O12-H36 -178°; C10-B11-O13-H37 -178°; C10-C14-O15-C16 74°; C14-O15-C16-N17 179°	5.99

### C[C@H]1CCCN(C#C[C@@H]2[C@H](B(O)O)[C@@H](OC(N)=O)CC2(S)S)C1

conformer	shape	relative energy (kcal/mol)
1	C9-C10-B11-O12 -146°; C10-B11-O12-H36 -176°; C10-B11-O13-H37 -10°; C10-C14-O15-C16 -173°; C14-O15-C16-N17 -179°	0.00
2	C9-C10-B11-O12 -164°; C10-B11-O12-H36 1°; C10-B11-O13-H37 -16°; C10-C14-O15-C16 -88°; C14-O15-C16-N17 -176°; hydrogen bond O12-H···O18 1.77 Å	3.52
3	C9-C10-B11-O12 -30°; C10-B11-O12-H36 4°; C10-B11-O13-H37 -3°; C10-C14-O15-C16 -173°; C14-O15-C16-N17 -178°	5.76
4	C9-C10-B11-O12 60°; C10-B11-O12-H36 176°; C10-B11-O13-H37 -177°; C10-C14-O15-C16 -80°; C14-O15-C16-N17 -178°	6.89
5	C9-C10-B11-O12 110°; C10-B11-O12-H36 9°; C10-B11-O13-H37 5°; C10-C14-O15-C16 -70°; C14-O15-C16-N17 -176°	7.13